Effects of one substituent (calculated, isolated molecules, 298.15 K, ±0.5 kcal/mol)

**Bond dissociation enthalpy**

substituent: molecule | product | bond dissociation enthalpy (kcal/mol)
H: N#CCC(=O)CCO | N#CC[C]=O + [CH2]CO | 88.5
ethynyl: C#CC(O)CC(=O)CC#N | C#CC([CH2])O + N#CC[C]=O | 88.3
2-furyl: N#CCC(=O)CC(O)c1ccco1 | N#CC[C]=O + [CH2]C(O)c1ccco1 | 88.8
cyanomethyl: N#CCC(=O)CC(O)CC#N | N#CC[C]=O + [CH2]C(O)CC#N | 88.6
chloro: N#CCC(=O)CC(O)Cl | N#CC[C]=O + [CH2]C(O)Cl | 87.0
carbamoyl: N#CCC(=O)CC(O)C(N)=O | N#CC[C]=O + [CH2]C(O)C(N)=O | 90.2

bromo: CC(Br)CC=O | [CH2]C(Br)CC=O + [H] | 101.4
trifluoromethyl: CC(CC=O)C(F)(F)F | [CH2]C(CC=O)C(F)(F)F + [H] | 103.1
phenyl: CC(CC=O)c1ccccc1 | [CH2]C(CC=O)c1ccccc1 + [H] | 101.6
diazomethyl: CC(C=[N+]=[N-])CC=O | [CH2]C(C=[N+]=[N-])CC=O + [H] | 102.9
hydroperoxy: CC(CC=O)OO | [CH2]C(CC=O)OO + [H] | 103.0
methoxycarbonyl: COC(=O)C(C)CC=O | [CH2]C(CC=O)C(=O)OC + [H] | 102.1
carboxy: CC(CC=O)C(=O)O | [CH2]C(CC=O)C(=O)O + [H] | 102.2
methoxy: COC(C)CC=O | [CH2]C(CC=O)OC + [H] | 101.9

**Deprotonation enthalpy**

substituent: molecule | product | deprotonation enthalpy (kcal/mol)
chloro: O=S(=O)(Cc1ccccc1)NCCl | O=S(=O)([CH-]c1ccccc1)NCCl | 349.8
hydroxy: O=S(=O)(Cc1ccccc1)NCO | O=S(=O)([CH-]c1ccccc1)NCO | 350.1
bromo: O=S(=O)(Cc1ccccc1)NCBr | O=S(=O)([CH-]c1ccccc1)NCBr | 348.0
carboxy: O=C(O)CNS(=O)(=O)Cc1ccccc1 | O=C(O)CNS(=O)(=O)[CH-]c1ccccc1 | 343.1
methylthio: CSCNS(=O)(=O)Cc1ccccc1 | CSCNS(=O)(=O)[CH-]c1ccccc1 | 353.7
methyl: CCNS(=O)(=O)Cc1ccccc1 | CCNS(=O)(=O)[CH-]c1ccccc1 | 353.6
cyclopropyl: O=S(=O)(Cc1ccccc1)NCC1CC1 | O=S(=O)([CH-]c1ccccc1)NCC1CC1 | 354.3
dimethylamino: CN(C)CNS(=O)(=O)Cc1ccccc1 | CN(C)CNS(=O)(=O)[CH-]c1ccccc1 | 351.7